# Conformers (computed, isolated molecules, atoms numbered as in the SMILES, hydrogens last, from a machine-learned potential, ±0.4 kJ/mol)

## COC(=O)[C@H]1CCN(C2CC2)C(=O)C1

| conformer | shape | ΔE (kJ/mol) |
| --- | --- | --- |
| 1 | C1-O2-C3-O4 -1°; O2-C3-C5-C6 169°; C7-N8-C9-C10 65° | 0.0 |
| 2 | C1-O2-C3-O4 1°; O2-C3-C5-C6 80°; C7-N8-C9-C10 -136° | 1.3 |
| 3 | C1-O2-C3-O4 0°; O2-C3-C5-C6 76°; C7-N8-C9-C10 -136° | 1.3 |
| 4 | C1-O2-C3-O4 0°; O2-C3-C5-C6 -165°; C7-N8-C9-C10 -135° | 2.4 |
| 5 | C1-O2-C3-O4 1°; O2-C3-C5-C6 -60°; C7-N8-C9-C10 135° | 3.3 |

## C=C[C@H]1CCSC[C@H]1C(C)C

| conformer | shape | ΔE (kJ/mol) |
| --- | --- | --- |
| 1 | C1-C2-C3-C4 108°; C7-C8-C9-C10 -179°; C2 on C3 axial; C9 on C8 equatorial | 0.0 |
| 2 | C1-C2-C3-C4 12°; C7-C8-C9-C10 171°; C2 on C3 axial; C9 on C8 equatorial | 4.4 |
| 3 | C1-C2-C3-C4 102°; C7-C8-C9-C10 -180°; C2 on C3 axial; C9 on C8 equatorial | 6.6 |
| 4 | C1-C2-C3-C4 -124°; C7-C8-C9-C10 168°; C2 on C3 axial; C9 on C8 equatorial | 10.1 |
| 5 | C1-C2-C3-C4 1°; C7-C8-C9-C10 35°; C2 on C3 axial; C9 on C8 equatorial | 12.0 |

## C=C[C@H]1CCSC[C@@H]1C(C)C

| conformer | shape | ΔE (kJ/mol) |
| --- | --- | --- |
| 1 | C1-C2-C3-C4 111°; C7-C8-C9-C10 -62°; C2 on C3 equatorial; C9 on C8 equatorial | 0.0 |
| 2 | C1-C2-C3-C4 -18°; C7-C8-C9-C10 61°; C2 on C3 equatorial; C9 on C8 equatorial | 6.1 |
| 3 | C1-C2-C3-C4 105°; C7-C8-C9-C10 154°; C2 on C3 equatorial; C9 on C8 equatorial | 7.5 |
| 4 | C1-C2-C3-C4 -141°; C7-C8-C9-C10 56°; C2 on C3 axial; C9 on C8 axial | 11.0 |
| 5 | C1-C2-C3-C4 115°; C7-C8-C9-C10 21°; C2 on C3 equatorial; C9 on C8 equatorial | 12.6 |